**Calculated reaction energies (isolated molecules, 298.15 K, ±0.02 to 0.05 eV)**

reaction	type	ΔH (eV)	Gibbs energy of reaction (eV)
C=CS(=O)(=O)CCC(C)(C)C + Cl -> CC(C)(C)CCS(=O)(=O)CCCl	addition of hydrogen chloride to the C=C bond	-0.722	-0.238
C=CS(=O)(=O)CCC(C)(C)C + Br -> CC(C)(C)CCS(=O)(=O)CCBr	addition of hydrogen bromide to the C=C bond	-0.779	-0.323
C=CS(=O)(=O)CCC(C)(C)C + O -> CC(C)(C)CCS(=O)(=O)CCO	addition of water to the C=C bond	-0.557	-0.058
C=CS(=O)(=O)CCC(C)(C)C + Br -> CC(Br)S(=O)(=O)CCC(C)(C)C	addition of hydrogen bromide to the C=C bond	-0.812	-0.322
CC(=O)Nc1ccc2nc(NC(C)=O)[nH]c2c1 + C -> CC + CC(=O)Nc1nc2ccc(NC=O)cc2[nH]1	exchange of groups with methane	0.369	0.360
CC(=O)Nc1ccc2nc(NC(C)=O)[nH]c2c1 + O[N+](=O)[O-] -> CC(=O)Nc1cc([N+](=O)[O-])c2nc(NC(C)=O)[nH]c2c1 + O	nitration of the aromatic ring with nitric acid	-1.170	-1.108
CC(=O)Nc1ccc2nc(NC(C)=O)[nH]c2c1 + ClCl -> CC(=O)Nc1cc(Cl)c2nc(NC(C)=O)[nH]c2c1 + Cl	chlorination of the aromatic ring	-1.230	-1.210
CC(=O)Nc1ccc2nc(NC(C)=O)[nH]c2c1 + O -> CC(=O)Nc1ccc2nc(N)[nH]c2c1 + CC(=O)O	hydrolysis of the C(=O)-N bond	0.227	0.147
CC(=O)OC1CC(C(F)(F)F)OC1=O + ClCl -> O=C(CCl)OC1CC(C(F)(F)F)OC1=O + Cl	chlorination of a saturated carbon	-0.952	-0.926
CC(=O)OC1CC(C(F)(F)F)OC1=O + ClCl -> CC(=O)OC1C(=O)OC(C(F)(F)F)C1Cl + Cl	chlorination of a saturated carbon	-1.099	-1.084
CC(=O)OC1CC(C(F)(F)F)OC1=O + C -> CC + O=COC1CC(C(F)(F)F)OC1=O	exchange of groups with methane	0.475	0.463
CC(=O)OC1CC(C(F)(F)F)OC1=O + O -> CC(=O)O + O=C1OC(C(F)(F)F)CC1O	hydrolysis of the C(=O)-O bond	0.035	-0.052
O=[N+]([O-])c1ccc([N+](=O)[O-])c(CO)c1Cl + O[N+](=O)[O-] -> O=[N+]([O-])c1cc([N+](=O)[O-])c([N+](=O)[O-])c(CO)c1Cl + O	nitration of the aromatic ring with nitric acid	-0.732	-0.674
O=[N+]([O-])c1ccc([N+](=O)[O-])c(CO)c1Cl + C -> CO + Cc1c([N+](=O)[O-])ccc([N+](=O)[O-])c1Cl	exchange of groups with methane	0.183	0.065
O=[N+]([O-])c1ccc([N+](=O)[O-])c(CO)c1Cl + ClCl -> O=[N+]([O-])c1cc(Cl)c([N+](=O)[O-])c(Cl)c1CO + Cl	chlorination of the aromatic ring	-1.077	-1.060
O=[N+]([O-])c1ccc([N+](=O)[O-])c(CO)c1Cl -> O=Cc1c([N+](=O)[O-])ccc([N+](=O)[O-])c1Cl + [H][H]	loss of hydrogen from the alcohol	0.964	0.568
OC1CCCCCC1C(F)(F)F + ClCl -> OC1CCCCC(Cl)C1C(F)(F)F + Cl	chlorination of a saturated carbon	-1.236	-1.197
OC1CCCCCC1C(F)(F)F -> FC(F)(F)C1C=CCCCC1 + O	loss of water	0.350	-0.161
OC1CCCCCC1C(F)(F)F -> FC(F)(F)C1=CCCCCC1 + O	loss of water	0.350	-0.169
OC1CCCCCC1C(F)(F)F + ClCl -> OC1CC(Cl)CCCC1C(F)(F)F + Cl	chlorination of a saturated carbon	-1.346	-1.315
FC(F)(F)c1ccc(C2C=CC([SiH3])C=C2)cc1 + Br -> FC(F)(F)c1ccc(C2C=CC([SiH3])CC2Br)cc1	addition of hydrogen bromide to the C=C bond	-0.644	-0.151
FC(F)(F)c1ccc(C2C=CC([SiH3])C=C2)cc1 + ClCl -> FC(F)(F)c1ccc(C2C=CC([SiH3])(Cl)C=C2)cc1 + Cl	chlorination of a saturated carbon	-1.270	-1.234
FC(F)(F)c1ccc(C2C=CC([SiH3])C=C2)cc1 + ClCl -> FC(F)(F)c1ccc(C2C=CC([SiH3])C=C2)cc1Cl + Cl	chlorination of the aromatic ring	-1.147	-1.105
FC(F)(F)c1ccc(C2C=CC([SiH3])C=C2)cc1 + O -> OC1CC([SiH3])C=CC1c1ccc(C(F)(F)F)cc1	addition of water to the C=C bond	-0.378	0.124
C=CCC=COCC(=C)c1ccc(C#N)cc1 + ClCl -> C=CCC=COCC(=C)c1ccc(C#N)c(Cl)c1 + Cl	chlorination of the aromatic ring	-1.131	-1.101
C=CCC=COCC(=C)c1ccc(C#N)cc1 + O[N+](=O)[O-] -> C=CCC=COCC(=C)c1ccc(C#N)c([N+](=O)[O-])c1 + O	nitration of the aromatic ring with nitric acid	-0.993	-0.922
C=CCC=COCC(=C)c1ccc(C#N)cc1 + C -> C=C(COC=CC)c1ccc(C#N)cc1 + C=CC	exchange of groups with methane	0.134	0.012
C=CCC=COCC(=C)c1ccc(C#N)cc1 + C -> C=C + C=C(COC=CCC)c1ccc(C#N)cc1	exchange of groups with methane	0.262	0.206
NC#CCCC(=O)O + [H][H] -> NC=CCCC(=O)O	hydrogenation of the C#C bond to C=C	-1.980	-1.515
NC#CCCC(=O)O + C -> CC(=O)O + CCC#CN	exchange of groups with methane	0.118	0.019
NC#CCCC(=O)O + C -> C#CN + CCCC(=O)O	exchange of groups with methane	0.225	0.208
NC#CCCC(=O)O + CO -> COC(=O)CCC#CN + O	esterification with methanol	-0.208	-0.156